Computed conformers (isolated molecules, atoms numbered as in the SMILES, hydrogens last, ±0.1 kcal/mol)

CNc1cc(B(O)O)c(/N=C/[C@]23CCC[C@@H]2CCN3)cn1

conformer,shape,energy above the lowest (kcal/mol)
1,C1-N2-C3-C4 -16°; C4-C5-B6-O7 172°; C5-B6-O7-H27 1°; C5-B6-O8-H28 178°; C5-C9-N10-C11 -147°; hydrogen bond O7-H···N10 1.87 Å,0.00
2,C1-N2-C3-C4 -166°; C4-C5-B6-O7 178°; C5-B6-O7-H27 1°; C5-B6-O8-H28 180°; C5-C9-N10-C11 -147°; hydrogen bond O7-H···N10 1.92 Å,1.36
3,C1-N2-C3-C4 168°; C4-C5-B6-O7 177°; C5-B6-O7-H27 1°; C5-B6-O8-H28 179°; C5-C9-N10-C11 -146°; hydrogen bond O7-H···N10 1.93 Å,1.42
4,C1-N2-C3-C4 -19°; C4-C5-B6-O7 -22°; C5-B6-O7-H27 177°; C5-B6-O8-H28 -179°; C5-C9-N10-C11 133°,8.90
5,C1-N2-C3-C4 -167°; C4-C5-B6-O7 -145°; C5-B6-O7-H27 176°; C5-B6-O8-H28 -176°; C5-C9-N10-C11 44°,12.70

C#CCOc1cc([C@H](C)[C@@]23CCCC[C@H]2CSCC3)ncn1

conformer,shape,energy above the lowest (kcal/mol)
1,C2-C3-O4-C5 -76°; C3-O4-C5-C6 175°; C6-C7-C8-C9 -121°; C7-C8-C10-C11 -154°; C8 on C10 axial; C19 on C10 equatorial; C16 on C15 equatorial; C8 on C10 axial; C11 on C10 equatorial; C14 on C15 equatorial,0.00
2,C2-C3-O4-C5 180°; C3-O4-C5-C6 180°; C6-C7-C8-C9 44°; C7-C8-C10-C11 53°; C8 on C10 axial; C19 on C10 equatorial; C16 on C15 equatorial; C8 on C10 axial; C11 on C10 equatorial; C14 on C15 equatorial,0.70
3,C2-C3-O4-C5 -76°; C3-O4-C5-C6 175°; C6-C7-C8-C9 46°; C7-C8-C10-C11 54°; C8 on C10 axial; C19 on C10 equatorial; C16 on C15 equatorial; C8 on C10 axial; C11 on C10 equatorial; C14 on C15 equatorial,0.73
4,C2-C3-O4-C5 77°; C3-O4-C5-C6 -175°; C6-C7-C8-C9 49°; C7-C8-C10-C11 55°; C8 on C10 axial; C19 on C10 equatorial; C16 on C15 equatorial; C8 on C10 axial; C11 on C10 equatorial; C14 on C15 equatorial,0.80
5,C2-C3-O4-C5 -178°; C3-O4-C5-C6 179°; C6-C7-C8-C9 -105°; C7-C8-C10-C11 79°; C8 on C10 axial; C19 on C10 equatorial; C16 on C15 equatorial; C8 on C10 axial; C11 on C10 equatorial; C14 on C15 equatorial,1.12

C#CCOc1cc([C@H](C)[C@@]23CCCC[C@@H]2CSCC3)ncn1

conformer,shape,energy above the lowest (kcal/mol)
1,C2-C3-O4-C5 77°; C3-O4-C5-C6 -173°; C6-C7-C8-C9 -139°; C7-C8-C10-C11 171°,0.00
2,C2-C3-O4-C5 -76°; C3-O4-C5-C6 175°; C6-C7-C8-C9 -139°; C7-C8-C10-C11 171°,0.09
3,C2-C3-O4-C5 179°; C3-O4-C5-C6 180°; C6-C7-C8-C9 -128°; C7-C8-C10-C11 45°,4.06
4,C2-C3-O4-C5 78°; C3-O4-C5-C6 -177°; C6-C7-C8-C9 42°; C7-C8-C10-C11 180°,4.15

C#C/C=C\N(C)COC(F)(F)F

conformer,shape,energy above the lowest (kcal/mol)
1,C3-C4-N5-C6 9°; C4-N5-C7-O8 -96°; N5-C7-O8-C9 68°; C7-O8-C9-F10 166°,0.00
2,C3-C4-N5-C6 10°; C4-N5-C7-O8 -81°; N5-C7-O8-C9 -179°; C7-O8-C9-F10 59°,0.04
3,C3-C4-N5-C6 11°; C4-N5-C7-O8 -80°; N5-C7-O8-C9 -159°; C7-O8-C9-F10 -176°,0.04
4,C3-C4-N5-C6 12°; C4-N5-C7-O8 -80°; N5-C7-O8-C9 -138°; C7-O8-C9-F10 -57°,0.16
5,C3-C4-N5-C6 -8°; C4-N5-C7-O8 87°; N5-C7-O8-C9 -112°; C7-O8-C9-F10 178°,0.31

C#CCC(=C)/C=C\C#CC

conformer,shape,energy above the lowest (kcal/mol)
1,C2-C3-C4-C5 0°; C3-C4-C6-C7 0°,0.00
2,C2-C3-C4-C5 107°; C3-C4-C6-C7 -5°,1.18
3,C2-C3-C4-C5 1°; C3-C4-C6-C7 -154°,2.00
4,C2-C3-C4-C5 120°; C3-C4-C6-C7 -152°,2.21
5,C2-C3-C4-C5 -124°; C3-C4-C6-C7 -162°,2.44

O=C(c1ccccc1)N1CCCCCC1

conformer,shape,energy above the lowest (kcal/mol)
1,O1-C2-C3-C4 46°; O1-C2-N9-C10 -167°,0.00
2,O1-C2-C3-C4 -127°; O1-C2-N9-C10 2°,0.03
3,O1-C2-C3-C4 123°; O1-C2-N9-C10 160°,0.41
4,O1-C2-C3-C4 -129°; O1-C2-N9-C10 4°,2.00